Computed conformers (gas phase, atoms numbered as in the SMILES, hydrogens last, ±0.4 kJ/mol):

CC#CCOC(=O)Cc1cccs1:

| conformer | shape | energy above the lowest (kJ/mol) |
| --- | --- | --- |
| 1 | C3-C4-O5-C6 -78°; C4-O5-C6-O7 -9°; O5-C6-C8-C9 -82°; C6-C8-C9-C10 -88° | 0.00 |
| 2 | C3-C4-O5-C6 -178°; C4-O5-C6-O7 -3°; O5-C6-C8-C9 -78°; C6-C8-C9-C10 -101° | 0.00 |
| 3 | C3-C4-O5-C6 178°; C4-O5-C6-O7 3°; O5-C6-C8-C9 78°; C6-C8-C9-C10 -89° | 0.64 |
| 4 | C3-C4-O5-C6 -178°; C4-O5-C6-O7 3°; O5-C6-C8-C9 84°; C6-C8-C9-C10 -81° | 0.82 |
| 5 | C3-C4-O5-C6 -178°; C4-O5-C6-O7 -3°; O5-C6-C8-C9 -81°; C6-C8-C9-C10 -67° | 1.08 |

CC(=O)CC(=O)OCC(N)=O:

| conformer | shape | energy above the lowest (kJ/mol) |
| --- | --- | --- |
| 1 | C1-C2-C4-C5 175°; C2-C4-C5-O6 -101°; C4-C5-O7-C8 -177°; C5-O7-C8-C9 89°; O7-C8-C9-N10 -1°; hydrogen bond N10-H···O3 2.03 Å | 0.00 |
| 2 | C1-C2-C4-C5 -179°; C2-C4-C5-O6 -105°; C4-C5-O7-C8 -178°; C5-O7-C8-C9 87°; O7-C8-C9-N10 2°; hydrogen bond N10-H···O3 2.03 Å | 0.30 |

CC(=O)CC(=O)OCC1CC1:

| conformer | shape | energy above the lowest (kJ/mol) |
| --- | --- | --- |
| 1 | C1-C2-C4-C5 -41°; C2-C4-C5-O6 112°; C4-C5-O7-C8 176°; C5-O7-C8-C9 -75°; O7-C8-C9-C10 -141° | 0.00 |
| 2 | C1-C2-C4-C5 70°; C2-C4-C5-O6 0°; C4-C5-O7-C8 179°; C5-O7-C8-C9 -93°; O7-C8-C9-C10 86° | 1.33 |
| 3 | C1-C2-C4-C5 -68°; C2-C4-C5-O6 -5°; C4-C5-O7-C8 176°; C5-O7-C8-C9 -94°; O7-C8-C9-C10 154° | 1.41 |
| 4 | C1-C2-C4-C5 70°; C2-C4-C5-O6 -3°; C4-C5-O7-C8 180°; C5-O7-C8-C9 -77°; O7-C8-C9-C10 -144° | 1.64 |
| 5 | C1-C2-C4-C5 -73°; C2-C4-C5-O6 6°; C4-C5-O7-C8 180°; C5-O7-C8-C9 -180°; O7-C8-C9-C10 150° | 2.38 |